**Enthalpies of homolysis of NC(=O)CCc1cccc(C(=O)O)c1, computed (isolated molecules, 298.15 K, ±0.03 eV)**

| bond | radicals formed | enthalpy of homolysis (eV) |
| --- | --- | --- |
| C-N | [NH2] + O=[C]CCc1cccc(C(=O)O)c1 | 4.318 |
| C-C | N[C]=O + [CH2]Cc1cccc(C(=O)O)c1 | 3.856 |
| C-C | [CH2]C(N)=O + [CH2]c1cccc(C(=O)O)c1 | 3.288 |
| C-C | [CH2]CC(N)=O + O=C(O)c1c[c]ccc1 | 4.534 |
| C-C | NC(=O)CCc1c[c]ccc1 + O=[C]O | 4.650 |
| C-O | NC(=O)CCc1cccc([C]=O)c1 + [OH] | 4.747 |
| N-H | [NH]C(=O)CCc1cccc(C(=O)O)c1 + [H] | 4.880 |
| C-H | NC(=O)[CH]Cc1cccc(C(=O)O)c1 + [H] | 4.110 |
| C-H | NC(=O)C[CH]c1cccc(C(=O)O)c1 + [H] | 3.861 |
| C-H | NC(=O)CCc1[c]ccc(C(=O)O)c1 + [H] | 4.899 |
| C-H | NC(=O)CCc1c[c]cc(C(=O)O)c1 + [H] | 4.896 |
| C-H | NC(=O)CCc1cc[c]c(C(=O)O)c1 + [H] | 4.943 |
| O-H | NC(=O)CCc1cccc(C([O])=O)c1 + [H] | 4.739 |
| C-H | NC(=O)CCc1[c]c(C(=O)O)ccc1 + [H] | 4.923 |